# Bond lengths and angles of C[C@@H](Br)CCOc1ccccc1, computed (gas phase, atoms numbered as in the SMILES, hydrogens last)

bond: length (Å)
C1-C2: 1.512
C2-Br3: 1.965
C2-C4: 1.516
C4-C5: 1.511
C5-O6: 1.420
O6-C7: 1.362
C7:C8: 1.392
C8:C9: 1.395
C9:C10: 1.386
C10:C11: 1.394
C11:C12: 1.384
C12:C7: 1.396

angle: value (degrees)
C1-C2-Br3: 108.7
C1-C2-C4: 112.6
Br3-C2-C4: 109.7
C2-C4-C5: 114.3
C4-C5-O6: 107.0
C5-O6-C7: 117.5
O6-C7-C8: 124.3
O6-C7-C12: 115.6
C8-C7-C12: 120.1
C7-C8-C9: 119.2
C8-C9-C10: 121.0
C9-C10-C11: 119.2
C10-C11-C12: 120.5
C11-C12-C7: 119.9